Reaction enthalpies from bond strengths (computed, isolated molecules, 298.15 K, bond dissociation enthalpies in kJ/mol, from a machine-learned potential, ±2 kJ/mol)

c1nnc2nscc2n1 + Cl → Clc1nnc2nscc2n1 + [H][H]: ΔH 67 kJ/mol
  broken: C-H in c1nnc2nscc2n1 464, Cl-H in Cl 431
  formed: C-Cl in Clc1nnc2nscc2n1 393, H-H in [H][H] 435